# Tautomers (calculated, gas phase, 298.15 K, machine-learned potential, ±0.4 kcal/mol)

tautomer A: tautomer B | ΔH (A to B) (kcal/mol) | ΔG (A to B) (kcal/mol) | B at equilibrium (%)
OC(=CC1CC1)OCCl: O=C(CC1CC1)OCCl | -22.3 | -23.2 | >99
OC(=CC1CC1)OCF: O=C(CC1CC1)OCF | -23.6 | -24.2 | >99